## Bonds broken and formed, computed (isolated molecules, 298.15 K, bond dissociation enthalpies in kJ/mol, ±2 kJ/mol)

Sc1ccc(Br)cn1 + chloromethane, CCl -> methane, C + Sc1ncc(Br)cc1Cl; broken H-C in Sc1ccc(Br)cn1 474.8, C-Cl in chloromethane, CCl 349.7; formed H-C in methane, C 438.0, C-Cl in Sc1ncc(Br)cc1Cl 402.4; ΔH 824.5 - 840.4 = -15.9 kJ/mol